Conformers (calculated, isolated molecules, atoms numbered as in the SMILES, hydrogens last, machine-learned potential, ±0.1 kcal/mol):

CP(C)[C@@H]1[C@@H]2CNCC[C@@H]2CS[C@H]1F:

| conformer | shape | ΔE (kcal/mol) |
| --- | --- | --- |
| 1 | C1-P2-C4-C5 104°; P2 on C4 equatorial; C6 on C5 axial; C9 on C10 equatorial; F14 on C13 equatorial; C4 on C5 equatorial; C11 on C10 axial | 0.00 |
| 2 | C1-P2-C4-C5 -53° | 3.71 |
| 3 | C1-P2-C4-C5 -23°; P2 on C4 equatorial; C6 on C5 axial; C9 on C10 equatorial; F14 on C13 equatorial; C4 on C5 equatorial; C11 on C10 axial | 3.89 |
| 4 | C1-P2-C4-C5 -158° | 3.98 |
| 5 | C1-P2-C4-C5 -86° | 4.00 |

CP(C)[C@@H]1[C@@H]2CNCC[C@H]2CS[C@@H]1F:

| conformer | shape | ΔE (kcal/mol) |
| --- | --- | --- |
| 1 | C1-P2-C4-C5 161°; P2 on C4 axial; C6 on C5 equatorial; C9 on C10 equatorial; F14 on C13 equatorial; C4 on C5 equatorial; C11 on C10 equatorial | 0.00 |
| 2 | C1-P2-C4-C5 -165° | 1.21 |
| 3 | C1-P2-C4-C5 -82°; P2 on C4 axial; C6 on C5 equatorial; C9 on C10 equatorial; F14 on C13 equatorial; C4 on C5 equatorial; C11 on C10 equatorial | 3.54 |
| 4 | C1-P2-C4-C5 -43° | 4.60 |
| 5 | C1-P2-C4-C5 173° | 4.79 |

CP(C)[C@@H]1[C@@H]2CNCC[C@H]2CS[C@H]1F:

| conformer | shape | ΔE (kcal/mol) |
| --- | --- | --- |
| 1 | C1-P2-C4-C5 178° | 0.00 |
| 2 | C1-P2-C4-C5 -60° | 1.75 |
| 3 | C1-P2-C4-C5 173° | 2.15 |
| 4 | C1-P2-C4-C5 73° | 2.64 |